## Computed isomers (gas phase, 298.15 K, machine-learned potential, ±0.011 eV)

### C14H16N4O5

isomer: ΔH relative to the lowest isomer listed (eV)
CCOc1onnc1N(/C=C\NO)C(=O)c1c(C)cccc1O: 0.000
CCOc1onnc1N(/C=C/NO)C(=O)c1c(C)cccc1O: 0.097

### C8H13FO

CC(C)C/C=C/C(=O)CF: 0.000
CC(C)C/C=C\C(=O)CF: 0.087